Bonds broken and formed (calculated, gas phase, 298.15 K, bond dissociation enthalpies in kJ/mol, ±2 kJ/mol):

NCCC(=O)C=CO + ClCl → NCCCl + O=C(Cl)C=CO: ΔH -101.8 kJ/mol
  broken: C-C in NCCC(=O)C=CO 375.5, Cl-Cl in ClCl 242.0
  formed: C-Cl in NCCCl 359.6, C-Cl in O=C(Cl)C=CO 359.7